Dissociation curves of C[P@@H][N+](=O)[O-] and pyrrole, c1cc[nH]c1, P···C, calculated (gas phase, molecules kept rigid in the shapes that they have in contact, zero with the same shapes far apart, machine-learned potential, ±0.1 kcal/mol):

distance (Å)  interaction energy (kcal/mol)
3.11          -3.5
3.31          -6.4
3.51          -7.1
3.71          -6.7
3.91          -5.9
4.21          -4.6
4.51          -3.5
5.01          -2.2
5.51          -1.5
6.51          -0.7
7.51          -0.4
9.51          -0.2